# Bond dissociation enthalpy by substituent, calculated (isolated molecules, 298.15 K, ±2 kJ/mol)

substituent	molecule	product	bond dissociation enthalpy (kJ/mol)
formyl	NC(Cc1ccccc1)C(=O)NCC=O	NC(Cc1ccccc1)C(=O)N[CH]C=O + [H]	336.6
acetyl	CC(=O)CNC(=O)C(N)Cc1ccccc1	CC(=O)[CH]NC(=O)C(N)Cc1ccccc1 + [H]	340.4
2-furyl	NC(Cc1ccccc1)C(=O)NCc1ccco1	NC(Cc1ccccc1)C(=O)N[CH]c1ccco1 + [H]	340.5
ethynyl	C#CCNC(=O)C(N)Cc1ccccc1	C#C[CH]NC(=O)C(N)Cc1ccccc1 + [H]	341.6
vinyl	C=CCNC(=O)C(N)Cc1ccccc1	C=C[CH]NC(=O)C(N)Cc1ccccc1 + [H]	345.8
methoxycarbonyl	COC(=O)CNC(=O)C(N)Cc1ccccc1	COC(=O)[CH]NC(=O)C(N)Cc1ccccc1 + [H]	350.8
carboxy	NC(Cc1ccccc1)C(=O)NCC(=O)O	NC(Cc1ccccc1)C(=O)N[CH]C(=O)O + [H]	352.4
cyano	N#CCNC(=O)C(N)Cc1ccccc1	N#C[CH]NC(=O)C(N)Cc1ccccc1 + [H]	354.4
carbamoyl	NC(=O)CNC(=O)C(N)Cc1ccccc1	NC(=O)[CH]NC(=O)C(N)Cc1ccccc1 + [H]	366.5
nitro	NC(Cc1ccccc1)C(=O)NC[N+](=O)[O-]	NC(Cc1ccccc1)C(=O)N[CH][N+](=O)[O-] + [H]	369.7
methylthio	CSCNC(=O)C(N)Cc1ccccc1	CS[CH]NC(=O)C(N)Cc1ccccc1 + [H]	383.3
hydroxy	NC(Cc1ccccc1)C(=O)NCO	NC(Cc1ccccc1)C(=O)N[CH]O + [H]	386.5
methyl	CCNC(=O)C(N)Cc1ccccc1	C[CH]NC(=O)C(N)Cc1ccccc1 + [H]	387.0
cyclopropyl	NC(Cc1ccccc1)C(=O)NCC1CC1	NC(Cc1ccccc1)C(=O)N[CH]C1CC1 + [H]	388.0
mercapto	NC(Cc1ccccc1)C(=O)NCS	NC(Cc1ccccc1)C(=O)N[CH]S + [H]	388.9
acetamido	CC(=O)NCNC(=O)C(N)Cc1ccccc1	CC(=O)N[CH]NC(=O)C(N)Cc1ccccc1 + [H]	388.9
H	CNC(=O)C(N)Cc1ccccc1	[CH2]NC(=O)C(N)Cc1ccccc1 + [H]	389.5
hydroxymethyl	NC(Cc1ccccc1)C(=O)NCCO	NC(Cc1ccccc1)C(=O)N[CH]CO + [H]	390.7
amino	NCNC(=O)C(N)Cc1ccccc1	N[CH]NC(=O)C(N)Cc1ccccc1 + [H]	391.8
ethyl	CCCNC(=O)C(N)Cc1ccccc1	CC[CH]NC(=O)C(N)Cc1ccccc1 + [H]	392.1
methylsulfonyl	CS(=O)(=O)CNC(=O)C(N)Cc1ccccc1	CS(=O)(=O)[CH]NC(=O)C(N)Cc1ccccc1 + [H]	394.7
trifluoromethyl	NC(Cc1ccccc1)C(=O)NCC(F)(F)F	NC(Cc1ccccc1)C(=O)N[CH]C(F)(F)F + [H]	395.6
chloro	NC(Cc1ccccc1)C(=O)NCCl	NC(Cc1ccccc1)C(=O)N[CH]Cl + [H]	396.3
aminomethyl	NCCNC(=O)C(N)Cc1ccccc1	NC[CH]NC(=O)C(N)Cc1ccccc1 + [H]	397.2
dimethylamino	CN(C)CNC(=O)C(N)Cc1ccccc1	CN(C)[CH]NC(=O)C(N)Cc1ccccc1 + [H]	397.9
methoxy	COCNC(=O)C(N)Cc1ccccc1	CO[CH]NC(=O)C(N)Cc1ccccc1 + [H]	398.7
bromo	NC(Cc1ccccc1)C(=O)NCBr	NC(Cc1ccccc1)C(=O)N[CH]Br + [H]	398.9
isopropyl	CC(C)CNC(=O)C(N)Cc1ccccc1	CC(C)[CH]NC(=O)C(N)Cc1ccccc1 + [H]	399.0
tert-butyl	CC(C)(C)CNC(=O)C(N)Cc1ccccc1	CC(C)(C)[CH]NC(=O)C(N)Cc1ccccc1 + [H]	409.4
acetoxy	CC(=O)OCNC(=O)C(N)Cc1ccccc1	CC(=O)O[CH]NC(=O)C(N)Cc1ccccc1 + [H]	409.9
fluoro	NC(Cc1ccccc1)C(=O)NCF	NC(Cc1ccccc1)C(=O)N[CH]F + [H]	411.1

substituent	molecule	product	bond dissociation enthalpy (kJ/mol)
4-(trifluoromethyl)phenyl	C=C(C)CC(CO)c1ccc(C(F)(F)F)cc1	[CH2]C(=C)C + OC[CH]c1ccc(C(F)(F)F)cc1	275.3
4-fluorophenyl	C=C(C)CC(CO)c1ccc(F)cc1	[CH2]C(=C)C + OC[CH]c1ccc(F)cc1	276.2
cyclopropyl	C=C(C)CC(CO)C1CC1	[CH2]C(=C)C + OC[CH]C1CC1	310.1
2-hydroxyethyl	C=C(C)CC(CO)CCO	[CH2]C(=C)C + OC[CH]CCO	314.5
allyl	C=CCC(CO)CC(=C)C	C=CC[CH]CO + [CH2]C(=C)C	316.4
cyclobutyl	C=C(C)CC(CO)C1CCC1	[CH2]C(=C)C + OC[CH]C1CCC1	319.1
H	C=C(C)CCCO	[CH2]C(=C)C + [CH2]CO	322.5

substituent	molecule	product	bond dissociation enthalpy (kJ/mol)
dimethylamino	CN(C)n1cccc1	CN(C)n1c[c]cc1 + [H]	496.0
amino	Nn1cccc1	Nn1c[c]cc1 + [H]	497.1
methylthio	CSn1cccc1	CSn1c[c]cc1 + [H]	497.5
trimethylsilyl	C[Si](C)(C)n1cccc1	C[Si](C)(C)n1c[c]cc1 + [H]	497.6
methylsulfinyl	CS(=O)n1cccc1	CS(=O)n1c[c]cc1 + [H]	497.6
mercapto	Sn1cccc1	Sn1c[c]cc1 + [H]	497.9
isopropyl	CC(C)n1cccc1	CC(C)n1c[c]cc1 + [H]	498.0
cyclobutyl	c1ccn(C2CCC2)c1	[c]1ccn(C2CCC2)c1 + [H]	498.1
cyclopropyl	c1ccn(C2CC2)c1	[c]1ccn(C2CC2)c1 + [H]	498.2
methoxy	COn1cccc1	COn1c[c]cc1 + [H]	498.3
methoxymethyl	COCn1cccc1	COCn1c[c]cc1 + [H]	498.3
aminomethyl	NCn1cccc1	NCn1c[c]cc1 + [H]	498.4
silyl	[SiH3]n1cccc1	[SiH3]n1c[c]cc1 + [H]	498.5
ethyl	CCn1cccc1	CCn1c[c]cc1 + [H]	498.6
hydroxy	On1cccc1	On1c[c]cc1 + [H]	498.6
isopropenyl	C=C(C)n1cccc1	C=C(C)n1c[c]cc1 + [H]	498.7
chloro	Cln1cccc1	Cln1c[c]cc1 + [H]	498.7
acetyl	CC(=O)n1cccc1	CC(=O)n1c[c]cc1 + [H]	498.7
methyl	Cn1cccc1	Cn1c[c]cc1 + [H]	498.8
phenoxy	c1ccc(On2cccc2)cc1	[c]1ccn(Oc2ccccc2)c1 + [H]	498.8
dihydroxyboryl	OB(O)n1cccc1	OB(O)n1c[c]cc1 + [H]	498.8
acetamido	CC(=O)Nn1cccc1	CC(=O)Nn1c[c]cc1 + [H]	498.8
2-hydroxyethyl	OCCn1cccc1	OCCn1c[c]cc1 + [H]	498.9
vinyl	C=Cn1cccc1	C=Cn1c[c]cc1 + [H]	499.0
propargyl	C#CCn1cccc1	C#CCn1c[c]cc1 + [H]	499.1
methoxycarbonyl	COC(=O)n1cccc1	COC(=O)n1c[c]cc1 + [H]	499.2
oxiranyl	c1ccn(C2CO2)c1	[c]1ccn(C2CO2)c1 + [H]	499.2
hydroxymethyl	OCn1cccc1	OCn1c[c]cc1 + [H]	499.3
acetoxy	CC(=O)On1cccc1	CC(=O)On1c[c]cc1 + [H]	499.3
phenyl	c1ccc(-n2cccc2)cc1	[c]1ccn(-c2ccccc2)c1 + [H]	499.4
fluoro	Fn1cccc1	Fn1c[c]cc1 + [H]	499.5
chloromethyl	ClCn1cccc1	ClCn1c[c]cc1 + [H]	499.9
trifluoromethoxy	FC(F)(F)On1cccc1	FC(F)(F)On1c[c]cc1 + [H]	500.0
ethynyl	C#Cn1cccc1	C#Cn1c[c]cc1 + [H]	500.4
cyanomethyl	N#CCn1cccc1	N#CCn1c[c]cc1 + [H]	500.4
nitro	O=[N+]([O-])n1cccc1	O=[N+]([O-])n1c[c]cc1 + [H]	500.4
2-furyl	c1coc(-n2cccc2)c1	[c]1ccn(-c2ccco2)c1 + [H]	500.4
4-nitrophenyl	O=[N+]([O-])c1ccc(-n2cccc2)cc1	O=[N+]([O-])c1ccc(-n2c[c]cc2)cc1 + [H]	500.6
2-thienyl	c1csc(-n2cccc2)c1	[c]1ccn(-c2cccs2)c1 + [H]	500.7
trifluoromethyl	FC(F)(F)n1cccc1	FC(F)(F)n1c[c]cc1 + [H]	501.4